# Isomers, calculated (isolated molecules, 298.15 K)

## C9H15F (±0.2 kcal/mol)

isomer                          enthalpy above the lowest of these (kcal/mol)
C=C[C@@H]1CC[C@@H](C)C[C@@H]1F  0.0
C=C[C@@H]1CC[C@@H](C)C[C@H]1F   0.1
C=C[C@@H]1CC[C@H](C)C[C@H]1F    1.2

## C15H14OS (±0.3 kcal/mol)

isomer                                enthalpy above the lowest of these (kcal/mol)
O=C1[C@H](c2ccccc2)CC[C@@H]1c1cccs1   0.0
O=C1[C@@H](c2ccccc2)CC[C@@H]1c1cccs1  0.7

## C13H21O2P (±0.3 kcal/mol)

isomer                               enthalpy above the lowest of these (kcal/mol)
CCc1cc(C)cc([P@@](C)[C@@H](CO)OC)c1  0.0
CCc1cc(C)cc([P@@](C)[C@H](CO)OC)c1   0.8

## C8H11NO2 (±0.5 kcal/mol)

isomer                           enthalpy above the lowest of these (kcal/mol)
C=C(C)[C@@H]1C(=O)NC(=O)[C@H]1C  0.0
C[C@@H]1C(=O)NC(=O)[C@H]1C1CC1   9.1
Cc1nc(O)ccc1CCO                  9.2
NCOc1cccc(CO)c1                  25.9
N#CCCOC(=O)CC1CC1                34.7
NC(=O)[C@@H](C=O)/C=C\C1CC1      41.7
CC#CC/C(=N\CC=O)OC               73.9
C=C(/C=C/[N+](=O)[O-])C1CCC1     116.4

## C14H19N3O2S (±0.3 kcal/mol)

isomer                                          enthalpy above the lowest of these (kcal/mol)
C#C[C@@](CO)(Cc1ccsn1)[C@H]1CCNC[C@H]1C(N)=O    0.0
C#C[C@@](CO)(Cc1ccsn1)[C@H]1CCNC[C@@H]1C(N)=O   1.1
C#C[C@@](CO)(Cc1ccsn1)[C@@H]1CCNC[C@@H]1C(N)=O  1.8
C#C[C@@](CO)(Cc1ccsn1)[C@@H]1CCNC[C@H]1C(N)=O   4.3

## C15H31NOSi (±0.3 kcal/mol)

isomer                                          enthalpy above the lowest of these (kcal/mol)
CC(=O)C[Si](C)(C)[C@@H]1CC[C@@H](C(C)(C)C)CNC1  0.0
CC(=O)C[Si](C)(C)[C@@H]1CC[C@H](C(C)(C)C)CNC1   0.9